**Calculated reaction thermochemistry (isolated molecules, 298.15 K, ±0.6 kcal/mol)**

reaction: type; reaction enthalpy (kcal/mol); Gibbs energy of reaction (kcal/mol); log10 K
- O=C(CF)OCF + methane, C -> CC(=O)OCF + fluoromethane, CF: exchange of groups with methane; -0.5; -1.9; 1.4
- O=C1NC(S)C1CCO + methane, C -> CC1C(=O)NC1S + ethanol, CCO: exchange of groups with methane; 5.3; 2.3; -1.7
- CC#CC(O)=CC(C)=O + hydrogen, [H][H] -> CC#CC(O)=CC(C)O: hydrogenation of the C=O bond; -3.9; 5.2; -3.8
- CN(C)CC=CCN + chlorine, ClCl -> CN(CCl)CC=CCN + hydrogen chloride, Cl: chlorination of a saturated carbon; -34.8; -34.3; 25.1
- N#CNC1CC1CCO + methane, C -> CC1CC1NC#N + ethanol, CCO: exchange of groups with methane; 5.3; 2.5; -1.8
- N#CCNCN + methane, C -> hydrogen cyanide, C#N + CCNCN: exchange of groups with methane; 8.8; 8.3; -6.1
- CC1CCN(CCO)C1 + methane, C -> CCN1CCC(C)C1 + methanol, CO: exchange of groups with methane; 7.7; 5.3; -3.9
- FC1COOO1 + chlorine, ClCl -> FC1(Cl)COOO1 + hydrogen chloride, Cl: chlorination of a saturated carbon; -26.3; -25.7; 18.8
- C=COCC(=C)C(F)F + methane, C -> C=C(C)C(F)F + methyl vinyl ether, C=COC: exchange of groups with methane; 2.4; 0.2; -0.2
- Sc1cnc(Cl)nc1 + nitric acid, O[N+](=O)[O-] -> O=[N+]([O-])c1nc(Cl)ncc1S + water, O: nitration of the aromatic ring with nitric acid; -24.0; -21.8; 16.0
- C=NC(=O)CC(C)=O + methane, C -> C=NC(=O)CC + acetaldehyde, CC=O: exchange of groups with methane; 9.2; 7.2; -5.3
- C#CNC(=S)NS(C)=O + hydrogen, [H][H] -> C=CNC(=S)NS(C)=O: hydrogenation of the C#C bond to C=C; -48.2; -38.9; 28.5